# Acidities (calculated, isolated molecules, 298.15 K, machine-learned potential, ±0.5 kcal/mol)

## NC(CBr)C[N+](=O)[O-]

ion formed	atom	deprotonation enthalpy (kcal/mol)
NC([CH-][N+](=O)[O-])CBr	C	345.4

## NC(CC(=O)O)CC(F)(F)F

ion formed	atom	deprotonation enthalpy (kcal/mol)
NC(CC(=O)[O-])CC(F)(F)F	O	335.4
NC([CH-]C(=O)O)CC(F)(F)F	C	357.7

## NC(CC(=O)O)CC1CC1

ion formed	atom	deprotonation enthalpy (kcal/mol)
NC(CC(=O)[O-])CC1CC1	O	342.0
NC([CH-]C(=O)O)CC1CC1	C	366.3

## NC(CC(=O)O)C[N+](=O)[O-]

ion formed	atom	deprotonation enthalpy (kcal/mol)
NC(CC(=O)[O-])C[N+](=O)[O-]	O	333.0
NC([CH-][N+](=O)[O-])CC(=O)O	C	340.6
NC([CH-]C(=O)O)C[N+](=O)[O-]	C	353.4

## NC(CC(F)(F)F)CC(F)(F)F

ion formed	atom	deprotonation enthalpy (kcal/mol)
[NH-]C(CC(F)(F)F)CC(F)(F)F	N	378.6

## NC(CC1CC1)C[N+](=O)[O-]

ion formed	atom	deprotonation enthalpy (kcal/mol)
NC([CH-][N+](=O)[O-])CC1CC1	C	351.2
[NH-]C(CC1CC1)C[N+](=O)[O-]	N	375.7

## NC(CC=O)CC=O

ion formed	atom	deprotonation enthalpy (kcal/mol)
NC([CH-]C=O)CC=O	C	352.5
[NH-]C(CC=O)CC=O	N	378.5